Deprotonation enthalpy by substituent, computed (gas phase, 298.15 K, ±0.4 kcal/mol)

substituent       molecule              product                   deprotonation enthalpy (kcal/mol)
bromo             NCC(=O)CBr            NCC(=O)[CH-]Br            353.3
cyano             N#CCC(=O)CN           N#C[CH-]C(=O)CN           333.6
phenyl            NCC(=O)Cc1ccccc1      NCC(=O)[CH-]c1ccccc1      346.5
ethyl             CCCC(=O)CN            CC[CH-]C(=O)CN            364.0
acetoxy           CC(=O)OCC(=O)CN       CC(=O)O[CH-]C(=O)CN       356.1
cyclopropyl       NCC(=O)CC1CC1         NCC(=O)[CH-]C1CC1         361.0
nitrosooxy        NCC(=O)CON=O          NCC(=O)[CH-]ON=O          350.9
hydroxymethyl     NCC(=O)CCO            NCC(=O)[CH-]CO            354.6
methoxycarbonyl   COC(=O)CC(=O)CN       COC(=O)[CH-]C(=O)CN       339.2
hydroxy           NCC(=O)CO             NCC(=O)[CH-]O             357.6
acetyl            CC(=O)CC(=O)CN        CC(=O)[CH-]C(=O)CN        338.3
acetamido         CC(=O)NCC(=O)CN       CC(=O)N[CH-]C(=O)CN       349.0
isopropyl         CC(C)CC(=O)CN         CC(C)[CH-]C(=O)CN         361.5
methylsulfonyl    CS(=O)(=O)CC(=O)CN    CS(=O)(=O)[CH-]C(=O)CN    337.9
vinyl             C=CCC(=O)CN           C=C[CH-]C(=O)CN           348.9
formyl            NCC(=O)CC=O           NCC(=O)[CH-]C=O           334.4
benzyl            NCC(=O)CCc1ccccc1     NCC(=O)[CH-]Cc1ccccc1     357.3
nitro             NCC(=O)C[N+](=O)[O-]  NCC(=O)[CH-][N+](=O)[O-]  328.2
4-fluorophenyl    NCC(=O)Cc1ccc(F)cc1   NCC(=O)[CH-]c1ccc(F)cc1   344.2
methoxy           COCC(=O)CN            CO[CH-]C(=O)CN            360.8
amino             NCC(=O)CN             N[CH-]C(=O)CN             362.3
methyl            CCC(=O)CN             C[CH-]C(=O)CN             363.9
carbamoyl         NCC(=O)CC(N)=O        NCC(=O)[CH-]C(N)=O        337.5
carboxy           NCC(=O)CC(=O)O        NCC(=O)[CH-]C(=O)O        327.6
ethynyl           C#CCC(=O)CN           C#C[CH-]C(=O)CN           347.0
trifluoromethoxy  NCC(=O)COC(F)(F)F     NCC(=O)[CH-]OC(F)(F)F     351.7
H                 CC(=O)CN              [CH2-]C(=O)CN             364.6
tert-butyl        CC(C)(C)CC(=O)CN      CC(C)(C)[CH-]C(=O)CN      359.6
mercapto          NCC(=O)CS             NCC(=O)[CH-]S             352.9
fluoro            NCC(=O)CF             NCC(=O)[CH-]F             360.2
methylthio        CSCC(=O)CN            CS[CH-]C(=O)CN            353.0
chloro            NCC(=O)CCl            NCC(=O)[CH-]Cl            352.0
dimethylamino     CN(C)CC(=O)CN         CN(C)[CH-]C(=O)CN         362.3
aminomethyl       NCCC(=O)CN            NC[CH-]C(=O)CN            360.4
trifluoromethyl   NCC(=O)CC(F)(F)F      NCC(=O)[CH-]C(F)(F)F      345.0